**Calculated conformers of CS[C@]1([C@](C)(CCO)CB(O)O)CCCCS[C@H](N)C1 (gas phase, atoms numbered as in the SMILES, hydrogens last, machine-learned potential, ±0.1 kcal/mol)**

conformer: shape | energy above the lowest (kcal/mol)
- 1: C1-S2-C3-C4 -97°; S2-C3-C4-C5 -178°; C3-C4-C6-C7 -173°; C4-C6-C7-O8 93°; C6-C7-O8-H31 86°; hydrogen bond O12-H···O8 1.85 Å | 0.00
- 2: C1-S2-C3-C4 -87°; S2-C3-C4-C5 175°; C3-C4-C6-C7 70°; C4-C6-C7-O8 168°; C6-C7-O8-H31 -65° | 0.70
- 3: C1-S2-C3-C4 88°; S2-C3-C4-C5 -167°; C3-C4-C6-C7 -60°; C4-C6-C7-O8 -172°; C6-C7-O8-H31 -175° | 0.81
- 4: C1-S2-C3-C4 -93°; S2-C3-C4-C5 57°; C3-C4-C6-C7 172°; C4-C6-C7-O8 165°; C6-C7-O8-H31 -64° | 3.76
- 5: C1-S2-C3-C4 162°; S2-C3-C4-C5 170°; C3-C4-C6-C7 165°; C4-C6-C7-O8 -81°; C6-C7-O8-H31 -72° | 6.13